# Enthalpies of isomers, calculated (gas phase, 298.15 K)

## C11H17N3O2S (±0.7 kcal/mol)

isomer: ΔH relative to the lowest isomer listed (kcal/mol)
c1c[nH]c(CC[C@@H]2OC[C@H]3CNCS[C@@H]3O2)n1: 5.0
C[C@@H](c1ccc(S(N)(=O)=O)cc1)C1CNNC1: 19.7
CCc1cc(NC(=O)N2CCCCSC2)on1: 9.9
CS(=O)(=O)[C@@H]1C[C@H](CNc2ccccn2)CN1: 0.0

## C12H22ClNO (±0.2 kcal/mol)

CC(=O)N[C@@H]1C[C@H](Cl)CC[C@@H]1C(C)(C)C: 0.0
CC(=O)N[C@@H]1C[C@@H](Cl)CC[C@@H]1C(C)(C)C: 0.6
CC(=O)N[C@@H]1C[C@H](Cl)CC[C@H]1C(C)(C)C: 1.2
CC(=O)N[C@@H]1C[C@@H](Cl)CC[C@H]1C(C)(C)C: 2.0

## C6H9NO2S (±0.2 kcal/mol)

C=C(C)CC(=O)O/N=C/S: 2.8
C=C(C)CC(=O)O/N=C\S: 0.0

## C13H12N2 (±0.2 kcal/mol)

c1cc([C@H]2C[C@H]2c2ccncc2)ccn1: 0.5
c1cc([C@@H]2C[C@H]2c2ccncc2)ccn1: 0.0

## C8H10S (±0.19 kcal/mol)

C#C[C@@H]1CCC=C[C@@H]1S: 0.0
C#C[C@@H]1CCC=C[C@H]1S: 0.1

## C7H12O (±0.18 kcal/mol)

C1C[C@@H]2CCO[C@H]2C1: 12.6
C1C[C@@H]2CCO[C@@H]2C1: 0.0

## C7H9NO5 (±0.2 kcal/mol)

C=CO[C@@H](/C=C/CC(=O)O)[N+](=O)[O-]: 0.0
C=CO[C@@H](/C=C\CC(=O)O)[N+](=O)[O-]: 1.3

## C13H19NO3S2 (±0.3 kcal/mol)

CO[C@@H]1CC[C@@H](NS(=O)(=O)c2ccccc2)C[C@H]1S: 0.0
CO[C@@H]1CC[C@H](NS(=O)(=O)c2ccccc2)C[C@H]1S: 1.2
CO[C@@H]1CC[C@H](NS(=O)(=O)c2ccccc2)C[C@@H]1S: 1.7
CO[C@@H]1CC[C@@H](NS(=O)(=O)c2ccccc2)C[C@@H]1S: 1.3